## Conformers of CS(=O)(=O)[C@H]1[C@H]2CC[C@H](CO)[C@H]21 (calculated, gas phase, atoms numbered as in the SMILES, hydrogens last, machine-learned potential, ±0.4 kJ/mol)

| conformer | shape | relative energy (kJ/mol) |
| --- | --- | --- |
| 1 | C1-S2-C5-C6 -151°; C8-C9-C10-O11 178°; C9-C10-O11-H25 -179° | 0.0 |
| 2 | C1-S2-C5-C6 141°; C8-C9-C10-O11 -58°; C9-C10-O11-H25 178° | 1.6 |
| 3 | C1-S2-C5-C6 141°; C8-C9-C10-O11 -55°; C9-C10-O11-H25 -62° | 2.8 |
| 4 | C1-S2-C5-C6 -152°; C8-C9-C10-O11 -60°; C9-C10-O11-H25 176° | 3.8 |
| 5 | C1-S2-C5-C6 -149°; C8-C9-C10-O11 173°; C9-C10-O11-H25 74° | 5.4 |